Isomers of C13H19Cl (computed, gas phase, 298.15 K, ±0.6 kcal/mol):

| isomer | relative enthalpy (kcal/mol) |
| --- | --- |
| CC(C)c1cccc(C(C)(C)C)c1Cl | 6.3 |
| CC(C)(C)CCCc1ccc(Cl)cc1 | 3.5 |
| Cc1ccc([C@H](Cl)CC(C)(C)C)cc1 | 1.2 |
| CC(C)(C)[C@H](Cl)CCc1ccccc1 | 0.9 |
| Cc1ccc(C[C@H](Cl)C(C)(C)C)cc1 | 0.0 |